# Vibrations, computed (isolated molecules, harmonic)

## O=C(O[C@H]1[C@H](CO)CCOCC[C@H]1/C=N\O)c1cnncc1O, C14H19N3O6

Vibrational wavenumbers, cm⁻¹: 26, 32, 37, 52, 78, 92, 108, 142, 159, 161, 170, 181, 185, 222, 230, 238, 282, 296, 308, 336, 362, 409, 413, 416, 424, 445, 466, 493, 520, 538, 558, 570, 587, 600, 625, 680, 712, 742, 746, 768, 798, 824, 828, 852, 862, 872, 890, 910, 922, 927, 928, 957, 968, 970, 990, 1002, 1031, 1040, 1049, 1103, 1116, 1133, 1149, 1154, 1176, 1200, 1211, 1227, 1249, 1263, 1271, 1279, 1286, 1305, 1309, 1325, 1326, 1336, 1346, 1356, 1361, 1381, 1387, 1401, 1404, 1410, 1413, 1426, 1430, 1438, 1441, 1484, 1485, 1501, 1507, 1516, 1525, 1602, 1648, 1708, 1714, 3004, 3011, 3027, 3042, 3045, 3058, 3067, 3081, 3089, 3090, 3096, 3107, 3121, 3199, 3201, 3203, 3539, 3781, 3846
Zero-point energy: 214.3 kcal/mol
Entropy at 298.15 K (vibrations below 60 cm^-1 counted as 60): 620.5 J/(mol K)
Rotational constants (GHz): 0.421, 0.165, 0.132

## O=C(O[C@H]1[C@H](CO)CCOCC[C@@H]1/C=N\O)c1cnncc1O, C14H19N3O6

Vibrational wavenumbers, cm⁻¹: 22, 27, 31, 51, 66, 74, 85, 122, 127, 136, 150, 165, 192, 234, 247, 261, 270, 277, 288, 320, 346, 375, 396, 405, 416, 425, 427, 448, 467, 530, 546, 559, 570, 594, 613, 628, 691, 714, 742, 782, 797, 823, 839, 849, 863, 892, 902, 920, 925, 932, 949, 967, 983, 987, 1004, 1018, 1034, 1068, 1094, 1105, 1115, 1138, 1146, 1150, 1160, 1179, 1201, 1210, 1239, 1264, 1272, 1280, 1292, 1303, 1314, 1322, 1334, 1341, 1344, 1354, 1368, 1387, 1394, 1399, 1403, 1408, 1410, 1418, 1422, 1430, 1444, 1487, 1487, 1499, 1506, 1517, 1524, 1605, 1651, 1706, 1731, 3003, 3005, 3029, 3046, 3047, 3058, 3069, 3081, 3087, 3099, 3100, 3103, 3114, 3157, 3199, 3211, 3506, 3833, 3844
Zero-point energy: 213.7 kcal/mol
Entropy at 298.15 K (vibrations below 60 cm^-1 counted as 60): 634.7 J/(mol K)
Rotational constants (GHz): 0.441, 0.164, 0.143

## O=C(O[C@H]1[C@H]2S[C@H]2[C@H](Cl)C[C@@H]1O)[C@@H]1CCCC[C@@H]2CCC[C@@H]2C1, C18H27ClO3S

Vibrational wavenumbers, cm⁻¹: 10, 19, 22, 37, 63, 88, 113, 128, 140, 145, 170, 196, 201, 212, 228, 249, 258, 286, 300, 320, 339, 346, 375, 381, 388, 405, 421, 461, 462, 482, 532, 542, 562, 591, 603, 640, 682, 698, 717, 754, 759, 794, 808, 832, 848, 868, 875, 894, 918, 923, 934, 946, 949, 957, 978, 1008, 1023, 1027, 1032, 1048, 1054, 1065, 1073, 1083, 1092, 1095, 1111, 1129, 1131, 1137, 1151, 1159, 1170, 1175, 1201, 1207, 1222, 1229, 1246, 1255, 1261, 1271, 1273, 1290, 1304, 1304, 1311, 1321, 1325, 1337, 1345, 1350, 1352, 1358, 1360, 1368, 1373, 1374, 1376, 1386, 1389, 1400, 1407, 1409, 1412, 1417, 1457, 1481, 1490, 1492, 1495, 1497, 1497, 1506, 1512, 1516, 1764, 2997, 3018, 3019, 3019, 3028, 3030, 3033, 3036, 3039, 3040, 3044, 3045, 3053, 3058, 3063, 3072, 3075, 3082, 3085, 3091, 3095, 3104, 3112, 3127, 3157, 3180, 3746
Zero-point energy: 271.9 kcal/mol
Entropy at 298.15 K (vibrations below 60 cm^-1 counted as 60): 641.2 J/(mol K)
Rotational constants (GHz): 0.435, 0.099, 0.096

## O=C(O[C@H]1[C@H]2S[C@H]2[C@@H](Cl)C[C@@H]1O)[C@H]1CCCC[C@H]2CCC[C@H]2C1, C18H27ClO3S

Vibrational wavenumbers, cm⁻¹: 9, 21, 33, 49, 77, 93, 102, 110, 113, 131, 144, 174, 203, 214, 232, 252, 260, 266, 277, 302, 326, 350, 365, 388, 432, 447, 468, 493, 520, 548, 566, 580, 600, 610, 637, 669, 674, 705, 717, 744, 758, 783, 829, 842, 852, 860, 874, 880, 906, 908, 920, 937, 948, 965, 976, 987, 993, 1011, 1034, 1048, 1055, 1058, 1062, 1075, 1096, 1102, 1108, 1117, 1122, 1129, 1152, 1162, 1178, 1198, 1202, 1225, 1227, 1238, 1241, 1252, 1263, 1268, 1274, 1283, 1296, 1304, 1311, 1320, 1329, 1332, 1334, 1342, 1344, 1352, 1361, 1370, 1373, 1375, 1378, 1387, 1395, 1406, 1409, 1413, 1416, 1424, 1448, 1479, 1485, 1492, 1495, 1495, 1500, 1504, 1522, 1528, 1763, 2986, 3016, 3018, 3025, 3032, 3036, 3040, 3041, 3044, 3050, 3051, 3057, 3062, 3066, 3072, 3080, 3081, 3081, 3085, 3087, 3094, 3102, 3114, 3140, 3156, 3173, 3762
Zero-point energy: 272.4 kcal/mol
Entropy at 298.15 K (vibrations below 60 cm^-1 counted as 60): 642.5 J/(mol K)
Rotational constants (GHz): 0.535, 0.089, 0.087

## O=C(O[C@H]1[C@H]2SCC[C@@H]2NC[C@H]1S)c1cn(/C=N/O)nn1, C11H15N5O3S2

Vibrational wavenumbers, cm⁻¹: 17, 22, 44, 63, 72, 87, 102, 107, 127, 162, 167, 207, 222, 249, 258, 262, 291, 311, 332, 351, 379, 401, 409, 441, 450, 475, 507, 514, 539, 594, 632, 685, 692, 704, 750, 778, 785, 826, 847, 862, 866, 873, 886, 919, 933, 949, 960, 995, 1004, 1011, 1027, 1043, 1055, 1067, 1101, 1108, 1130, 1151, 1167, 1180, 1194, 1203, 1224, 1267, 1274, 1277, 1285, 1292, 1302, 1306, 1326, 1328, 1354, 1365, 1374, 1380, 1404, 1411, 1443, 1485, 1493, 1494, 1509, 1526, 1596, 1712, 1790, 2699, 3015, 3030, 3044, 3046, 3056, 3074, 3109, 3113, 3118, 3133, 3203, 3307, 3489, 3841
Zero-point energy: 173.0 kcal/mol
Entropy at 298.15 K (vibrations below 60 cm^-1 counted as 60): 608.8 J/(mol K)
Rotational constants (GHz): 0.426, 0.138, 0.120

## O=C(O[C@H]1[C@H]2CCCC[C@H]21)n1cc2c(n1)CCOC2, C14H18N2O3

Vibrational wavenumbers, cm⁻¹: 25, 30, 56, 73, 88, 135, 145, 160, 220, 245, 246, 298, 320, 328, 350, 384, 420, 447, 485, 508, 518, 569, 602, 622, 665, 676, 713, 750, 753, 776, 781, 818, 830, 837, 867, 878, 909, 933, 944, 956, 981, 998, 1000, 1033, 1042, 1050, 1074, 1095, 1112, 1115, 1125, 1136, 1154, 1158, 1201, 1206, 1214, 1225, 1250, 1256, 1281, 1292, 1307, 1312, 1318, 1352, 1356, 1364, 1372, 1378, 1384, 1391, 1398, 1407, 1415, 1461, 1474, 1483, 1493, 1494, 1499, 1503, 1509, 1515, 1534, 1639, 1806, 2991, 2994, 3019, 3030, 3031, 3047, 3055, 3073, 3079, 3089, 3099, 3104, 3110, 3121, 3159, 3171, 3198, 3281
Zero-point energy: 196.1 kcal/mol
Entropy at 298.15 K (vibrations below 60 cm^-1 counted as 60): 532.1 J/(mol K)
Rotational constants (GHz): 0.852, 0.202, 0.181